Relaxed molecules: calculated positions (Å); atoms in no particular order

24
C9H12N2Si
H 2.488 0.279 0.739
H 3.015 -2.649 0.858
H 2.711 -0.165 -0.946
N 1.131 -0.587 3.691
H -3.292 2.172 -2.276
C -1.836 1.511 -1.027
H -1.771 2.269 0.980
C 0.696 0.406 -0.438
H 0.343 -3.168 2.042
Si 1.775 -2.029 0.350
C 0.455 -2.138 1.704
H -1.580 0.612 -2.961
H -0.500 -1.806 1.297
C -1.141 0.767 -1.983
C -1.250 1.695 0.225
H 0.429 1.310 1.490
N -3.115 2.006 -1.299
C 0.102 0.224 -1.687
H 1.272 -2.798 -0.806
C 2.019 -0.232 -0.105
H -3.371 2.806 -0.745
H 0.619 -0.349 -2.447
C -0.004 1.151 0.511
C 0.806 -1.291 2.832

Bonds of each atom but hydrogen, with their lengths:
N4: C24 1.157
C6: C14 1.397, C15 1.395, N17 1.398
C8: C18 1.395, C20 1.506, C23 1.395
Si10: H2 1.477, C11 1.894, H19 1.477, C20 1.870
C11: H9 1.090, Si10 1.894, H13 1.090, C24 1.454
C14: C6 1.397, H12 1.083, C18 1.388
C15: C6 1.395, H7 1.082, C23 1.389
N17: H5 1.007, C6 1.398, H21 1.006
C18: C8 1.395, C14 1.388, H22 1.083
C20: H1 1.092, H3 1.091, C8 1.506, Si10 1.870
C23: C8 1.395, C15 1.389, H16 1.082
C24: N4 1.157, C11 1.454

Triple bond: N4#C24
Aromatic bonds: C6:C14, C6:C15, C8:C18, C8:C23, C14:C18, C15:C23

SMILES: N#CC[SiH2]Cc1ccc(N)cc1

Atoms in the order of the SMILES: N4, C24, C11, Si10, C20, C8, C23, C15, C6, N17, C14, C18

13
C3H6BClO2
H 1.843 -2.524 1.187
C 1.532 -1.484 1.207
C -0.811 0.462 -1.064
O -1.400 -0.317 -1.749
O 0.235 0.083 -0.244
H 2.383 -0.830 1.051
H -1.820 2.224 -1.685
C -1.044 1.936 -0.985
H -1.334 2.197 0.030
B 0.269 -1.152 0.336
H -0.117 2.461 -1.204
H -0.653 -1.892 0.245
Cl 0.917 -1.163 2.874

Bonds of each atom but hydrogen, with their lengths:
C2: H1 1.086, H6 1.085, B10 1.570, Cl13 1.806
C3: O4 1.193, O5 1.382, C8 1.494
O4: C3 1.193
O5: C3 1.382, B10 1.365
C8: C3 1.494, H7 1.084, H9 1.087, H11 1.088
B10: C2 1.570, O5 1.365, H12 1.186
Cl13: C2 1.806

Double bond: C3=O4

SMILES: CC(=O)OBCCl

Atoms in the order of the SMILES: C8, C3, O4, O5, B10, C2, Cl13

17
C7H8BrF
H 1.845 -0.354 2.027
H 2.317 -1.514 -0.161
F -3.055 0.212 -0.762
H -2.054 -1.335 -1.561
C 1.507 -0.807 -0.038
C 0.480 -0.799 -0.890
H 0.492 1.769 2.056
H -1.377 1.774 0.522
C -0.560 1.080 0.374
H -2.025 -1.209 0.217
C -0.675 0.148 -0.791
C -1.971 -0.650 -0.717
C 1.617 0.150 1.091
C 0.465 1.075 1.227
H -0.731 0.737 -1.713
H 0.461 -1.515 -1.703
Br 3.267 1.235 0.822

Bonds of each atom but hydrogen, with their lengths:
F3: C12 1.386
C5: H2 1.082, C6 1.334, C13 1.484
C6: C5 1.334, C11 1.497, H16 1.084
C9: H8 1.082, C11 1.496, C14 1.334
C11: C6 1.497, C9 1.496, C12 1.524, H15 1.096
C12: F3 1.386, H4 1.090, H10 1.090, C11 1.524
C13: H1 1.087, C5 1.484, C14 1.484, Br17 1.993
C14: H7 1.081, C9 1.334, C13 1.484
Br17: C13 1.993

Double bonds: C5=C6, C9=C14

SMILES: FC[C@H]1C=C[C@H](Br)C=C1

Atoms in the order of the SMILES: F3, C12, C11, C9, C14, C13, Br17, C5, C6

22
C7H12N2O
N -0.982 -0.626 0.606
H 1.736 -0.677 -3.737
C 0.361 0.998 2.595
H -2.177 1.063 0.349
O 1.561 -0.229 -0.485
H -0.006 -0.852 0.446
C 1.219 -0.242 -1.662
H 0.840 1.629 3.330
C -0.962 0.884 -1.315
H -1.266 -1.731 2.331
C -1.391 -0.701 1.993
H -1.426 1.742 -1.773
H -2.464 -0.500 2.041
C 2.099 -0.849 -2.727
H -1.026 0.221 3.959
H 0.753 1.011 1.586
H -0.112 0.251 -3.091
N 0.040 0.263 -2.099
C -1.389 0.477 -0.108
H 2.164 -1.921 -2.552
C -0.667 0.222 2.935
H 3.097 -0.433 -2.622

Bonds of each atom but hydrogen, with their lengths:
N1: H6 1.015, C11 1.448, C19 1.376
C3: H8 1.081, H16 1.083, C21 1.332
O5: C7 1.226
C7: O5 1.226, C14 1.509, N18 1.355
C9: H12 1.078, N18 1.416, C19 1.343
C11: N1 1.448, H10 1.091, H13 1.093, C21 1.504
C14: H2 1.087, C7 1.509, H20 1.088, H22 1.086
N18: C7 1.355, C9 1.416, H17 1.004
C19: N1 1.376, H4 1.083, C9 1.343
C21: C3 1.332, C11 1.504, H15 1.085

Double bonds: C3=C21, O5=C7, C9=C19

SMILES: C=CCN/C=C\NC(C)=O

Atoms in the order of the SMILES: C3, C21, C11, N1, C19, C9, N18, C7, C14, O5

9
C2H3NO3
O 0.482 1.605 -1.169
O -1.806 -2.132 0.122
C -0.718 -0.289 -0.560
O -0.845 -1.223 0.300
N 1.112 0.557 0.753
H 1.846 1.220 0.918
C 0.352 0.714 -0.351
H -1.385 -0.251 -1.408
H 0.964 -0.199 1.395

Bonds of each atom but hydrogen, with their lengths:
O1: C7 1.217
O2: O4 1.335
C3: O4 1.276, C7 1.481, H8 1.080
O4: O2 1.335, C3 1.276
N5: H6 1.003, C7 1.349, H9 1.003
C7: O1 1.217, C3 1.481, N5 1.349

Double bonds: O1=C7, C3=O4

SMILES: NC(=O)/C=[O+]/[O-]

Atoms in the order of the SMILES: N5, C7, O1, C3, O4, O2

22
C6H10O5S
H 0.785 0.083 -1.641
C -0.489 -1.035 -0.426
H 1.776 -2.220 0.176
O -1.548 0.506 -1.913
H -0.230 1.133 1.385
O 2.334 0.648 0.930
C 2.754 -0.378 0.460
H -0.787 2.284 0.134
H 4.422 -0.187 1.275
H -2.360 1.013 -2.026
H -2.556 -1.063 -0.988
H 2.624 -1.634 -1.240
S -2.394 0.630 0.565
O 4.002 -0.827 0.687
C -1.071 1.708 1.010
C 1.976 -1.326 -0.418
H -1.481 2.358 1.779
H -0.600 -1.802 0.332
O -3.450 1.426 -0.003
C 0.708 -0.704 -0.901
C -1.746 -0.343 -0.823
O -2.666 -0.269 1.648

Bonds of each atom but hydrogen, with their lengths:
C2: H18 1.084, C20 1.330, C21 1.489
O4: H10 0.964, C21 1.396
O6: C7 1.204
C7: O6 1.204, O14 1.346, C16 1.508
S13: C15 1.764, O19 1.439, C21 1.815, O22 1.434
O14: C7 1.346, H9 0.965
C15: H5 1.086, H8 1.086, S13 1.764, H17 1.087
C16: H3 1.092, C7 1.508, H12 1.091, C20 1.493
O19: S13 1.439
C20: H1 1.083, C2 1.330, C16 1.493
C21: C2 1.489, O4 1.396, H11 1.096, S13 1.815
O22: S13 1.434

Double bonds: C2=C20, O6=C7, S13=O19, S13=O22

SMILES: CS(=O)(=O)[C@@H](O)/C=C/CC(=O)O

Atoms in the order of the SMILES: C15, S13, O19, O22, C21, O4, C2, C20, C16, C7, O6, O14